**Bond lengths and angles, computed (isolated molecules, atoms numbered as in the SMILES, hydrogens last)**

c1ccc(CCc2cccc3c2SCC3)cc1

| bond | length (Å) |
| --- | --- |
| C1:C2 | 1.390 |
| C2:C3 | 1.391 |
| C3:C4 | 1.394 |
| C4-C5 | 1.503 |
| C5-C6 | 1.541 |
| C6-C7 | 1.500 |
| C7:C8 | 1.396 |
| C8:C9 | 1.390 |
| C9:C10 | 1.393 |
| C10:C11 | 1.387 |
| C11:C12 | 1.397 |
| C12-S13 | 1.764 |
| S13-C14 | 1.822 |
| C14-C15 | 1.527 |
| C4:C16 | 1.395 |
| C16:C17 | 1.390 |
| C17:C1 | 1.391 |
| C12:C7 | 1.394 |
| C15-C11 | 1.505 |

| angle | value (degrees) |
| --- | --- |
| C2-C1-C17 | 119.6 |
| C1-C2-C3 | 120.1 |
| C2-C3-C4 | 120.8 |
| C3-C4-C5 | 121.0 |
| C3-C4-C16 | 118.6 |
| C5-C4-C16 | 120.4 |
| C4-C5-C6 | 111.8 |
| C5-C6-C7 | 112.2 |
| C6-C7-C8 | 121.7 |
| C6-C7-C12 | 121.1 |
| C8-C7-C12 | 117.2 |
| C7-C8-C9 | 121.5 |
| C8-C9-C10 | 120.3 |
| C9-C10-C11 | 119.4 |

c1ccc(CCc2ccnc3c2OCCCC3)cc1

| bond | length (Å) |
| --- | --- |
| C1:C2 | 1.391 |
| C2:C3 | 1.391 |
| C3:C4 | 1.396 |
| C4-C5 | 1.504 |
| C5-C6 | 1.539 |
| C6-C7 | 1.502 |
| C7:C8 | 1.395 |
| C8:C9 | 1.383 |
| C9:N10 | 1.337 |
| N10:C11 | 1.335 |
| C11:C12 | 1.403 |
| C12-O13 | 1.370 |
| O13-C14 | 1.435 |
| C14-C15 | 1.514 |
| C15-C16 | 1.522 |
| C16-C17 | 1.530 |
| C4:C18 | 1.395 |
| C18:C19 | 1.390 |
| C19:C1 | 1.391 |
| C12:C7 | 1.392 |
| C17-C11 | 1.502 |

| angle | value (degrees) |
| --- | --- |
| C2-C1-C19 | 119.6 |
| C1-C2-C3 | 120.1 |
| C2-C3-C4 | 120.8 |
| C3-C4-C5 | 120.9 |
| C3-C4-C18 | 118.5 |
| C5-C4-C18 | 120.6 |
| C4-C5-C6 | 112.8 |
| C5-C6-C7 | 112.0 |
| C6-C7-C8 | 120.9 |
| C6-C7-C12 | 122.2 |
| C8-C7-C12 | 116.8 |
| C7-C8-C9 | 119.6 |
| C8-C9-N10 | 123.4 |
| C9-N10-C11 | 118.0 |